Conformers (computed, gas phase, atoms numbered as in the SMILES, hydrogens last, ±0.4 kJ/mol)

C#CCOC(=O)[C@H](O)NC(C)=O

conformer: shape | relative energy (kJ/mol)
1: C2-C3-O4-C5 180°; C3-O4-C5-O6 -2°; O4-C5-C7-O8 -66°; C5-C7-O8-H17 178°; C5-C7-N9-C10 178°; hydrogen bond O8-H···O12 2.15 Å | 0.00
2: C2-C3-O4-C5 -180°; C3-O4-C5-O6 -5°; O4-C5-C7-O8 -7°; C5-C7-O8-H17 -50°; C5-C7-N9-C10 59° | 6.90
3: C2-C3-O4-C5 179°; C3-O4-C5-O6 -2°; O4-C5-C7-O8 -70°; C5-C7-O8-H17 84°; C5-C7-N9-C10 -152° | 11.96
4: C2-C3-O4-C5 -80°; C3-O4-C5-O6 -4°; O4-C5-C7-O8 -71°; C5-C7-O8-H17 75°; C5-C7-N9-C10 -153° | 12.48

C#CCOC(=O)[C@H](O)OC

1: C2-C3-O4-C5 -179°; C3-O4-C5-O6 2°; O4-C5-C7-O8 -159°; C5-C7-O8-H15 -32°; C5-C7-O9-C10 -174°; hydrogen bond O8-H···O6 2.19 Å | 0.00
2: C2-C3-O4-C5 -81°; C3-O4-C5-O6 0°; O4-C5-C7-O8 -160°; C5-C7-O8-H15 -31°; C5-C7-O9-C10 -174°; hydrogen bond O8-H···O6 2.18 Å | 0.24
3: C2-C3-O4-C5 79°; C3-O4-C5-O6 3°; O4-C5-C7-O8 -159°; C5-C7-O8-H15 -33°; C5-C7-O9-C10 -173°; hydrogen bond O8-H···O6 2.19 Å | 1.05
4: C2-C3-O4-C5 178°; C3-O4-C5-O6 1°; O4-C5-C7-O8 -171°; C5-C7-O8-H15 -14°; C5-C7-O9-C10 61°; hydrogen bond O8-H···O6 2.06 Å | 5.75
5: C2-C3-O4-C5 180°; C3-O4-C5-O6 -1°; O4-C5-C7-O8 43°; C5-C7-O8-H15 -51°; C5-C7-O9-C10 -168° | 5.79

C#CCOC(=O)[C@H](O)OC(C)=O

1: C2-C3-O4-C5 177°; C3-O4-C5-O6 5°; O4-C5-C7-O8 171°; C5-C7-O8-H17 -25°; C5-C7-O9-C10 53° | 0.00
2: C2-C3-O4-C5 179°; C3-O4-C5-O6 4°; O4-C5-C7-O8 171°; C5-C7-O8-H17 -30°; C5-C7-O9-C10 54° | 0.01
3: C2-C3-O4-C5 -179°; C3-O4-C5-O6 5°; O4-C5-C7-O8 173°; C5-C7-O8-H17 -22°; C5-C7-O9-C10 52° | 0.09
4: C2-C3-O4-C5 79°; C3-O4-C5-O6 4°; O4-C5-C7-O8 -162°; C5-C7-O8-H17 -28°; C5-C7-O9-C10 -148°; hydrogen bond O8-H···O6 2.18 Å | 2.23
5: C2-C3-O4-C5 179°; C3-O4-C5-O6 -3°; O4-C5-C7-O8 -14°; C5-C7-O8-H17 -45°; C5-C7-O9-C10 59° | 2.35

C=C[C@H](O)C(=O)OCBr

1: C1-C2-C3-O4 -127°; C2-C3-O4-H14 -108°; C2-C3-C5-O6 107°; C3-C5-O7-C8 174°; C5-O7-C8-Br9 -83°; hydrogen bond O4-H···O6 2.09 Å | 0.00
2: C1-C2-C3-O4 -125°; C2-C3-O4-H14 -124°; C2-C3-C5-O6 119°; C3-C5-O7-C8 -178°; C5-O7-C8-Br9 84°; hydrogen bond O4-H···O6 2.06 Å | 0.33
3: C1-C2-C3-O4 3°; C2-C3-O4-H14 -112°; C2-C3-C5-O6 115°; C3-C5-O7-C8 178°; C5-O7-C8-Br9 -178°; hydrogen bond O4-H···O6 2.08 Å | 4.18
4: C1-C2-C3-O4 -126°; C2-C3-O4-H14 -115°; C2-C3-C5-O6 113°; C3-C5-O7-C8 179°; C5-O7-C8-Br9 -175°; hydrogen bond O4-H···O6 2.06 Å | 8.58
5: C1-C2-C3-O4 -1°; C2-C3-O4-H14 -78°; C2-C3-C5-O6 -76°; C3-C5-O7-C8 -177°; C5-O7-C8-Br9 -175° | 12.75

C=C[C@H](O)C(=O)OCC

1: C1-C2-C3-O4 3°; C2-C3-O4-H14 -114°; C2-C3-C5-O6 117°; C3-C5-O7-C8 178°; C5-O7-C8-C9 178°; hydrogen bond O4-H···O6 2.04 Å | 0.00
2: C1-C2-C3-O4 4°; C2-C3-O4-H14 -117°; C2-C3-C5-O6 119°; C3-C5-O7-C8 178°; C5-O7-C8-C9 -80°; hydrogen bond O4-H···O6 2.03 Å | 0.08
3: C1-C2-C3-O4 -124°; C2-C3-O4-H14 -120°; C2-C3-C5-O6 117°; C3-C5-O7-C8 -180°; C5-O7-C8-C9 -177°; hydrogen bond O4-H···O6 2.03 Å | 4.27
4: C1-C2-C3-O4 -127°; C2-C3-O4-H14 -115°; C2-C3-C5-O6 112°; C3-C5-O7-C8 178°; C5-O7-C8-C9 -82°; hydrogen bond O4-H···O6 2.04 Å | 4.41
5: C1-C2-C3-O4 -123°; C2-C3-O4-H14 -120°; C2-C3-C5-O6 118°; C3-C5-O7-C8 -178°; C5-O7-C8-C9 84°; hydrogen bond O4-H···O6 2.02 Å | 4.95

C=C[C@H](O)C(=O)OCC(F)(F)F

1: C1-C2-C3-O4 3°; C2-C3-O4-H17 -112°; C2-C3-C5-O6 116°; C3-C5-O7-C8 178°; C5-O7-C8-C9 179°; hydrogen bond O4-H···O6 2.08 Å | 0.00
2: C1-C2-C3-O4 5°; C2-C3-O4-H17 -118°; C2-C3-C5-O6 119°; C3-C5-O7-C8 -179°; C5-O7-C8-C9 105°; hydrogen bond O4-H···O6 2.07 Å | 0.93
3: C1-C2-C3-O4 -126°; C2-C3-O4-H17 -111°; C2-C3-C5-O6 110°; C3-C5-O7-C8 174°; C5-O7-C8-C9 -100°; hydrogen bond O4-H···O6 2.08 Å | 4.28
4: C1-C2-C3-O4 -126°; C2-C3-O4-H17 -117°; C2-C3-C5-O6 114°; C3-C5-O7-C8 -180°; C5-O7-C8-C9 103°; hydrogen bond O4-H···O6 2.07 Å | 4.88
5: C1-C2-C3-O4 122°; C2-C3-O4-H17 -82°; C2-C3-C5-O6 96°; C3-C5-O7-C8 178°; C5-O7-C8-C9 -174° | 7.85